**Conformers (computed, gas phase, atoms numbered as in the SMILES, hydrogens last, ±0.1 kcal/mol)**

**CO/C(CSC)=N/CCc1ccccc1**

conformer  shape                                                                                      relative energy (kcal/mol)
1          C1-O2-C3-C4 177°; O2-C3-C4-S5 -75°; C3-C4-S5-C6 -67°; C3-N7-C8-C9 100°; N7-C8-C9-C10 -68°  0.00
2          C1-O2-C3-C4 178°; O2-C3-C4-S5 -99°; C3-C4-S5-C6 180°; C3-N7-C8-C9 103°; N7-C8-C9-C10 -70°  0.45
3          C1-O2-C3-C4 -179°; O2-C3-C4-S5 98°; C3-C4-S5-C6 -63°; C3-N7-C8-C9 173°; N7-C8-C9-C10 178°  1.40
4          C1-O2-C3-C4 180°; O2-C3-C4-S5 7°; C3-C4-S5-C6 68°; C3-N7-C8-C9 109°; N7-C8-C9-C10 -67°     1.42
5          C1-O2-C3-C4 -178°; O2-C3-C4-S5 106°; C3-C4-S5-C6 -53°; C3-N7-C8-C9 111°; N7-C8-C9-C10 58°  1.55

**CO/C(CSC)=N\CCc1ccccc1**

conformer  shape                                                                                    relative energy (kcal/mol)
1          C1-O2-C3-C4 10°; O2-C3-C4-S5 75°; C3-C4-S5-C6 63°; C3-N7-C8-C9 -161°; N7-C8-C9-C10 60°   0.00
2          C1-O2-C3-C4 -5°; O2-C3-C4-S5 -80°; C3-C4-S5-C6 -74°; C3-N7-C8-C9 70°; N7-C8-C9-C10 47°   1.21
3          C1-O2-C3-C4 7°; O2-C3-C4-S5 79°; C3-C4-S5-C6 73°; C3-N7-C8-C9 -73°; N7-C8-C9-C10 -49°    1.24
4          C1-O2-C3-C4 13°; O2-C3-C4-S5 73°; C3-C4-S5-C6 66°; C3-N7-C8-C9 -85°; N7-C8-C9-C10 -178°  1.33
5          C1-O2-C3-C4 8°; O2-C3-C4-S5 76°; C3-C4-S5-C6 65°; C3-N7-C8-C9 86°; N7-C8-C9-C10 177°     1.65

**CC(=O)N[C@@H]1CC[C@@H](S(=O)(=O)CC(C)C)[C@H](C(F)(F)F)C1**

conformer  shape                                                                                                                                                             relative energy (kcal/mol)
1          C1-C2-N4-C5 -176°; C2-N4-C5-C6 -162°; C7-C8-S9-O10 92°; C8-S9-C12-C13 90°; S9-C12-C13-C14 -65°; N4 on C5 equatorial; S9 on C8 equatorial; C17 on C16 equatorial   0.00
2          C1-C2-N4-C5 -179°; C2-N4-C5-C6 -159°; C7-C8-S9-O10 -39°; C8-S9-C12-C13 176°; S9-C12-C13-C14 78°; N4 on C5 equatorial; S9 on C8 equatorial; C17 on C16 equatorial  0.12
3          C1-C2-N4-C5 -177°; C2-N4-C5-C6 -159°; C7-C8-S9-O10 79°; C8-S9-C12-C13 -171°; S9-C12-C13-C14 164°                                                                  0.43
4          C1-C2-N4-C5 -179°; C2-N4-C5-C6 62°; C7-C8-S9-O10 88°; C8-S9-C12-C13 170°; S9-C12-C13-C14 -164°; N4 on C5 equatorial; S9 on C8 equatorial; C17 on C16 equatorial   0.79
5          C1-C2-N4-C5 179°; C2-N4-C5-C6 62°; C7-C8-S9-O10 93°; C8-S9-C12-C13 91°; S9-C12-C13-C14 -66°; N4 on C5 equatorial; S9 on C8 equatorial; C17 on C16 equatorial      0.89